Calculated reaction enthalpies from bond strengths (isolated molecules, 298.15 K, bond dissociation enthalpies in kJ/mol, ±3 kJ/mol)

CP(C)N(C(=O)C1Oc2nnoc2C1(S)C=NO)c1nnsn1 + methane, C -> CP(C)N(C(=O)C1Oc2nnoc2C1(C)S)c1nnsn1 + C=NO; broken C-C in CP(C)N(C(=O)C1Oc2nnoc2C1(S)C=NO)c1nnsn1 301.2, C-H in methane, C 438.0; formed C-C in CP(C)N(C(=O)C1Oc2nnoc2C1(C)S)c1nnsn1 279.2, C-H in C=NO 440.4; ΔH 739.2 - 719.6 = 19.6 kJ/mol

CP(C)N(C(=O)c1cccc(N)c1)c1nncc2[nH]nnc12 + chlorine, ClCl -> CP(CCl)N(C(=O)c1cccc(N)c1)c1nncc2[nH]nnc12 + hydrogen chloride, Cl; broken C-H in CP(C)N(C(=O)c1cccc(N)c1)c1nncc2[nH]nnc12 413.6, Cl-Cl in chlorine, ClCl 242.0; formed C-Cl in CP(CCl)N(C(=O)c1cccc(N)c1)c1nncc2[nH]nnc12 336.8, H-Cl in hydrogen chloride, Cl 431.1; ΔH 655.6 - 767.9 = -112.3 kJ/mol